# Calculated conformers (gas phase, atoms numbered as in the SMILES, hydrogens last, ±0.004 eV)

## C/C=C/Cc1ccc(F)cc1

conformer	shape	relative energy (eV)
1	C2-C3-C4-C5 0°; C3-C4-C5-C6 -89°	0.000
2	C2-C3-C4-C5 119°; C3-C4-C5-C6 -79°	0.006

## C/C=C\Cc1ccc(F)cc1

conformer	shape	relative energy (eV)
1	C2-C3-C4-C5 -114°; C3-C4-C5-C6 -130°	0.000
2	C2-C3-C4-C5 111°; C3-C4-C5-C6 124°	0.001
3	C2-C3-C4-C5 71°; C3-C4-C5-C6 41°	0.051
4	C2-C3-C4-C5 -82°; C3-C4-C5-C6 -48°	0.052

## C/C=C/NC(C)=O

conformer	shape	relative energy (eV)
1	C2-C3-N4-C5 179°; C3-N4-C5-C6 -178°	0.000
2	C2-C3-N4-C5 -180°; C3-N4-C5-C6 0°	0.060
3	C2-C3-N4-C5 -2°; C3-N4-C5-C6 -176°	0.085
4	C2-C3-N4-C5 1°; C3-N4-C5-C6 -1°	0.208

## C/C=C/N[N+](=O)[O-]

conformer	shape	relative energy (eV)
1	C2-C3-N4-N5 153°; C3-N4-N5-O6 21°	0.000
2	C2-C3-N4-N5 -16°; C3-N4-N5-O6 -164°	0.092

## C/C=C\N[N+](=O)[O-]

conformer	shape	relative energy (eV)
1	C2-C3-N4-N5 165°; C3-N4-N5-O6 19°	0.000
2	C2-C3-N4-N5 -75°; C3-N4-N5-O6 -156°	0.077

## C/C=C/ON=O

conformer	shape	relative energy (eV)
1	C2-C3-O4-N5 -180°; C3-O4-N5-O6 -180°	0.000
2	C2-C3-O4-N5 48°; C3-O4-N5-O6 -175°	0.064